Computed enthalpies of isomers (gas phase, 298.15 K)

**C12H23N3O4S2 (±1.3 kJ/mol)**

isomer,ΔH relative to the lowest isomer listed (kJ/mol)
CC(=O)ON[C@@H]1C[C@@H](S(N)(=O)=O)C[C@@H]2SCCCN[C@H]2C1,10
CC(=O)ON[C@@H]1C[C@@H](S(N)(=O)=O)C[C@H]2SCCCN[C@H]2C1,3
CC(=O)ON[C@@H]1C[C@@H](S(N)(=O)=O)C[C@@H]2SCCCN[C@@H]2C1,2
CC(=O)ON[C@@H]1C[C@@H](S(N)(=O)=O)C[C@H]2SCCCN[C@@H]2C1,0

**C15H26N2OS2 (±1.3 kJ/mol)**

isomer,ΔH relative to the lowest isomer listed (kJ/mol)
O=C(C[C@@H]1CCCNCS1)[C@]12CCCC[C@H]1SCNC2,20
O=C(C[C@@H]1CCCNCS1)[C@@]12CCCC[C@@H]1SCNC2,19
O=C(C[C@@H]1CCCNCS1)[C@@]12CCCC[C@H]1SCNC2,13
O=C(C[C@@H]1CCCNCS1)[C@]12CCCC[C@@H]1SCNC2,0

**C8H7F3OS (±2 kJ/mol)**

isomer,ΔH relative to the lowest isomer listed (kJ/mol)
FC(F)(F)Oc1ccc(C2CC2)s1,127
O/C(=C\C(F)(F)F)Cc1cccs1,47
CSc1cccc(OC(F)(F)F)c1,8
FC(F)(F)O[C@@H](S)c1ccccc1,7
OCc1cc(C(F)(F)F)ccc1S,0

**C11H13NO2 (±3 kJ/mol)**

isomer,ΔH relative to the lowest isomer listed (kJ/mol)
C=CCOC(=O)[C@@H](N)c1ccccc1,59
C=C[C@@H](N)C(=O)OCc1ccccc1,56
C=C(C)N[C@@H](C(=O)O)c1ccccc1,0

**C10H16O2 (±2 kJ/mol)**

isomer,ΔH relative to the lowest isomer listed (kJ/mol)
C#CCC[C@@](O)(OC)C1CCC1,164
C#CC[C@@H](O)[C@H](O)CC1CCC1,145
C=CCC(=O)O[C@@H](C)CC1CC1,1
CC(C)[C@@H]1CC[C@@H]([C@H]2CO2)C1=O,0

**C10H13N (±0.9 kJ/mol)**

isomer,ΔH relative to the lowest isomer listed (kJ/mol)
C/N=C\Cc1ccc(C)cc1,15
C/N=C/Cc1ccc(C)cc1,0

**C13H16O3 (±1.1 kJ/mol)**

isomer,ΔH relative to the lowest isomer listed (kJ/mol)
CC(=O)O[C@@H]1C[C@H](Cc2ccccc2)CO1,1
CC(=O)O[C@@H]1C[C@@H](Cc2ccccc2)CO1,0

**C5H8N2O2S (±1.9 kJ/mol)**

isomer,ΔH relative to the lowest isomer listed (kJ/mol)
C#CCNC(=O)N[S@@](C)=O,177
OCCc1nnsc1CO,91
CS(=O)(=O)c1ccc(N)[nH]1,32
CC(=O)OC[C@@](N)(S)C#N,0